Proton affinities of NC(=O)c1cnc(C=O)nc1, computed (isolated molecules, 298.15 K, from a machine-learned potential, ±0.5 kcal/mol)

{"ion_formed": "NC(=O)c1cnc(C=O)[nH+]c1", "atom": "N", "proton_affinity_kcal_per_mol": 211.7}
{"ion_formed": "NC(=[OH+])c1cnc(C=O)nc1", "atom": "O", "proton_affinity_kcal_per_mol": 196.9}
{"ion_formed": "NC(=O)c1cnc(C=[OH+])nc1", "atom": "O", "proton_affinity_kcal_per_mol": 195.2}